A distorted molecule, calculated positions (Å), relaxed positions (Å), forces (eV/Å, ±0.009) and work on the way back, half of force times distance (eV). Atoms in the order of the SMILES, hydrogens last

N#CCCOC(=S)CC(=O)O:

18
positions, relaxed positions, forces, work
N -2.78 -2.49 1.31 -2.70 -2.41 1.40 3.88 6.09 3.49 0.56
C -2.16 -1.54 1.84 -2.09 -1.51 1.78 -2.16 -4.71 -2.96 -0.06
C -1.22 -0.34 2.30 -1.29 -0.38 2.25 -0.24 -5.91 -0.74 0.15
C 0.16 -0.46 1.72 0.13 -0.43 1.73 -2.58 2.98 -0.27 0.08
O -0.03 -0.30 0.33 0.05 -0.32 0.31 3.61 -0.81 -1.70 0.17
C 1.23 -0.29 -0.35 1.19 -0.29 -0.38 -2.08 1.05 -1.29 0.06
S 2.77 -0.45 0.25 2.68 -0.44 0.23 -1.98 0.05 -0.57 0.10
C 0.86 0.07 -1.92 0.88 -0.06 -1.83 -0.32 -7.27 5.41 0.71
C 0.44 1.33 -2.09 0.47 1.37 -2.09 -0.03 4.65 0.91 0.09
O 0.38 2.24 -1.35 0.38 2.23 -1.26 0.03 2.55 5.78 0.25
O 0.20 1.67 -3.26 0.22 1.56 -3.40 0.10 -8.08 -7.40 0.96
H -1.73 0.41 1.94 -1.76 0.55 1.92 -2.24 4.46 -1.63 0.36
H -1.27 -0.38 3.34 -1.27 -0.39 3.34 0.24 0.18 2.04 0.00
H 0.71 0.40 2.01 0.72 0.39 2.12 0.73 0.35 0.71 0.04
H 0.56 -1.33 2.03 0.63 -1.37 1.99 1.80 -2.84 0.48 0.11
H 0.07 -0.65 -2.22 0.05 -0.71 -2.15 -0.02 0.29 0.28 0.00
H 1.65 -0.26 -2.44 1.74 -0.29 -2.45 2.73 -0.28 -1.99 0.14
H 0.03 2.49 -3.41 -0.03 2.49 -3.49 -1.48 7.26 -0.52 0.07

Sum of the work: 3.78 eV. Energy above the relaxed shape: 3.61 eV